**Electron affinities of radicals, computed (gas phase, 298.15 K, ±0.5 kcal/mol)**

radical	anion	electron affinity (kcal/mol)
C#CNC(=O)[N]N(C)C	C#CNC(=O)[N-]N(C)C	45.9
C#CCNC(=O)[N]c1ccco1	C#CCNC(=O)[N-]c1ccco1	53.2
C#CCNC(=O)NOC([CH2])=O	C#CCNC(=O)NOC([CH2-])=O	60.4
C=CC[N]C(=O)NC1CO1	C=CC[N-]C(=O)NC1CO1	63.0
[CH2]S(=O)NC(=O)NC(=C)C	C=C(C)NC(=O)NS([CH2-])=O	63.4
C#C[N]C(=O)NN(C)C	C#C[N-]C(=O)NN(C)C	63.9
C#CNC(=O)NOC([CH2])=O	C#CNC(=O)NOC([CH2-])=O	64.4
C#CCNC(=O)NS([CH2])(=O)=O	C#CCNC(=O)NS([CH2-])(=O)=O	64.6
C=CCNC(=O)[N]C1CO1	C=CCNC(=O)[N-]C1CO1	64.6
C=C(C)[N]C(=O)NS(C)=O	C=C(C)[N-]C(=O)NS(C)=O	65.0
C=C(C)[N]C(=O)NC(N)=O	C=C(C)[N-]C(=O)NC(N)=O	65.9
C#CCNC(=O)[N]OC(C)=O	C#CCNC(=O)[N-]OC(C)=O	66.3
[C]#CNC(=O)NN(C)C	[C-]#CNC(=O)NN(C)C	67.4
C#CC[N]C(=O)Nc1ccco1	C#CC[N-]C(=O)Nc1ccco1	70.4
C#CNC(=O)[N]OC(C)=O	C#CNC(=O)[N-]OC(C)=O	72.7
C=C(C)NC(=O)[N]S(C)=O	C=C(C)NC(=O)[N-]S(C)=O	73.2
C#C[N]C(=O)NOC(C)=O	C#C[N-]C(=O)NOC(C)=O	74.1
[C]#CNC(=O)NOC(C)=O	[C-]#CNC(=O)NOC(C)=O	74.9
C#CC[N]C(=O)NOC(C)=O	C#CC[N-]C(=O)NOC(C)=O	77.4
C#CC[N]C(=O)NS(C)(=O)=O	C#CC[N-]C(=O)NS(C)(=O)=O	81.3
C=C(C)NC(=O)NC([NH])=O	C=C(C)NC(=O)NC([NH-])=O	82.8
[C]#CCNC(=O)NOC(C)=O	[C-]#CCNC(=O)NOC(C)=O	83.7
C=C(C)NC(=O)[N]C(N)=O	C=C(C)NC(=O)[N-]C(N)=O	83.8
[C]#CCNC(=O)Nc1ccco1	[C-]#CCNC(=O)Nc1ccco1	84.8
[C]#CCNC(=O)NS(C)(=O)=O	[C-]#CCNC(=O)NS(C)(=O)=O	85.5
C#CCNC(=O)[N]S(C)(=O)=O	C#CCNC(=O)[N-]S(C)(=O)=O	95.1